Enthalpies of isomers (computed, isolated molecules, 298.15 K, ±0.3 kcal/mol)

**C5H8OS**

| isomer | ΔH relative to the lowest isomer listed (kcal/mol) |
| --- | --- |
| SC/C=C/[C@H]1CO1 | 30.7 |
| CS/C=C\C=C/O | 13.0 |
| CS/C=C/C(C)=O | 0.0 |

**C8H15NS**

| isomer | ΔH relative to the lowest isomer listed (kcal/mol) |
| --- | --- |
| C1CC[C@H]2CNS[C@@H]2CC1 | 2.3 |
| C1CC[C@H]2CNS[C@H]2CC1 | 0.0 |

**C10H22BNO2SSi**

| isomer | ΔH relative to the lowest isomer listed (kcal/mol) |
| --- | --- |
| C[Si](C)(C)[C@]12[C@H](CN)CSC[C@@H]1[C@H]2B(O)O | 16.8 |
| C[Si](C)(C)[C@]12[C@@H](CN)CSC[C@H]1[C@H]2B(O)O | 0.6 |
| C[Si](C)(C)[C@]12[C@H](CN)CSC[C@H]1[C@H]2B(O)O | 0.0 |